Computed bond lengths and angles of C#Cc1cccc(/C=C\CC)c1 (gas phase, atoms numbered as in the SMILES, hydrogens last):

| bond | length (Å) |
| --- | --- |
| C1#C2 | 1.207 |
| C2-C3 | 1.431 |
| C3:C4 | 1.398 |
| C4:C5 | 1.388 |
| C5:C6 | 1.389 |
| C6:C7 | 1.399 |
| C7-C8 | 1.473 |
| C8=C9 | 1.340 |
| C9-C10 | 1.497 |
| C10-C11 | 1.528 |
| C7:C12 | 1.395 |
| C12:C3 | 1.398 |

| angle | value (degrees) |
| --- | --- |
| C1-C2-C3 | 179.7 |
| C2-C3-C4 | 120.2 |
| C2-C3-C12 | 120.0 |
| C4-C3-C12 | 119.7 |
| C3-C4-C5 | 119.6 |
| C4-C5-C6 | 120.3 |
| C5-C6-C7 | 120.9 |
| C6-C7-C8 | 119.1 |
| C6-C7-C12 | 118.4 |
| C8-C7-C12 | 122.5 |
| C7-C8-C9 | 127.3 |
| C8-C9-C10 | 127.7 |
| C9-C10-C11 | 112.3 |
| C7-C12-C3 | 120.9 |